# Computed reaction enthalpies from bond strengths (gas phase, 298.15 K, bond dissociation enthalpies in kJ/mol, from a machine-learned potential, ±2 kJ/mol)

CC(=S)OCC(C)(C)C + BrBr -> CC(C)(C)Br + CC(=S)OCBr; broken C-C in CC(=S)OCC(C)(C)C 367, Br-Br in BrBr 192; formed C-Br in CC(C)(C)Br 297, C-Br in CC(=S)OCBr 282; ΔH 559 - 579 = -20 kJ/mol

CC(=S)OCC(N)=O + O -> NC(=O)CO + CC(O)=S; broken C-O in CC(=S)OCC(N)=O 250, O-H in O 496; formed C-O in NC(=O)CO 386, O-H in CC(O)=S 354; ΔH 746 - 740 = 6 kJ/mol